**Bond lengths and angles, computed (isolated molecules, atoms numbered as in the SMILES, hydrogens last)**

**NNC(=O)NB(O)O**

bond: length (Å)
N1-N2: 1.398
N2-C3: 1.372
C3=O4: 1.227
C3-N5: 1.362
N5-B6: 1.448
B6-O7: 1.364
B6-O8: 1.351
N1-H9: 1.009
N1-H10: 1.011
N2-H11: 1.007
N5-H12: 1.007
O7-H13: 0.958
O8-H14: 0.972

angle: value (degrees)
N1-N2-C3: 120.5
N2-C3-O4: 119.7
N2-C3-N5: 116.0
O4-C3-N5: 124.3
C3-N5-B6: 123.3
N5-B6-O7: 116.1
N5-B6-O8: 121.8
O7-B6-O8: 122.1

**NNC(=O)NC(F)(F)F**

bond: length (Å)
N1-N2: 1.405
N2-C3: 1.359
C3=O4: 1.211
C3-N5: 1.405
N5-C6: 1.401
C6-F7: 1.338
C6-F8: 1.327
C6-F9: 1.339
N1-H10: 1.015
N1-H11: 1.012
N2-H12: 1.004
N5-H13: 1.007

angle: value (degrees)
N1-N2-C3: 119.1
N2-C3-O4: 124.1
N2-C3-N5: 115.5
O4-C3-N5: 120.4
C3-N5-C6: 124.2
N5-C6-F7: 114.2
N5-C6-F8: 108.8
N5-C6-F9: 111.6
F7-C6-F8: 107.6
F7-C6-F9: 106.1
F8-C6-F9: 108.4

**NNC(=O)NCl**

bond: length (Å)
N1-N2: 1.401
N2-C3: 1.352
C3=O4: 1.214
C3-N5: 1.408
N5-Cl6: 1.719
N1-H7: 1.014
N1-H8: 1.012
N2-H9: 1.002
N5-H10: 1.011

angle: value (degrees)
N1-N2-C3: 120.2
N2-C3-O4: 124.4
N2-C3-N5: 116.4
O4-C3-N5: 119.0
C3-N5-Cl6: 118.2

**Nc1ccc(NC(=O)NCc2ccccc2)cc1**

bond: length (Å)
N1-C2: 1.403
C2:C3: 1.393
C3:C4: 1.389
C4:C5: 1.394
C5-N6: 1.410
N6-C7: 1.370
C7=O8: 1.217
C7-N9: 1.385
N9-C10: 1.451
C10-C11: 1.514
C11:C12: 1.393
C12:C13: 1.392
C13:C14: 1.389
C14:C15: 1.392
C15:C16: 1.389
C5:C17: 1.394
C17:C18: 1.387
C18:C2: 1.394
C16:C11: 1.394
N1-H19: 1.007
N1-H20: 1.007
C3-H21: 1.082
C4-H22: 1.077
N6-H23: 1.006
N9-H24: 1.005
C10-H25: 1.094
C10-H26: 1.090
C12-H27: 1.083
C13-H28: 1.081
C14-H29: 1.081
C15-H30: 1.081
C16-H31: 1.081
C17-H32: 1.084
C18-H33: 1.082

angle: value (degrees)
N1-C2-C3: 120.9
N1-C2-C18: 120.8
C3-C2-C18: 118.3
C2-C3-C4: 121.6
C3-C4-C5: 119.7
C4-C5-N6: 123.7
C4-C5-C17: 118.9
N6-C5-C17: 117.3
C5-N6-C7: 126.3
N6-C7-O8: 124.8
N6-C7-N9: 114.0
O8-C7-N9: 121.2
C7-N9-C10: 124.0
N9-C10-C11: 113.6

**O=C(NB(O)O)NC(F)(F)F**

bond: length (Å)
O1=C2: 1.219
C2-N3: 1.359
N3-B4: 1.458
B4-O5: 1.359
B4-O6: 1.347
C2-N7: 1.394
N7-C8: 1.401
C8-F9: 1.338
C8-F10: 1.326
C8-F11: 1.339
N3-H12: 1.006
O5-H13: 0.958
O6-H14: 0.970
N7-H15: 1.006

angle: value (degrees)
O1-C2-N3: 124.1
O1-C2-N7: 118.6
N3-C2-N7: 117.3
C2-N3-B4: 123.2
N3-B4-O5: 115.0
N3-B4-O6: 122.2
O5-B4-O6: 122.8
C2-N7-C8: 126.1
N7-C8-F9: 111.8
N7-C8-F10: 108.7
N7-C8-F11: 113.7
F9-C8-F10: 108.6
F9-C8-F11: 106.0
F10-C8-F11: 107.9